# Bonds broken and formed (computed, gas phase, 298.15 K, bond dissociation enthalpies in kJ/mol, ±2 kJ/mol)

CC(=O)NN1CCN(C=O)CC1 + hydrogen chloride, Cl → CC(=O)NN1CCN(Cl)CC1 + formaldehyde, C=O: ΔH 209.8 kJ/mol
  broken: N-C in CC(=O)NN1CCN(C=O)CC1 394.8, Cl-H in hydrogen chloride, Cl 431.1
  formed: N-Cl in CC(=O)NN1CCN(Cl)CC1 247.6, C-H in formaldehyde, C=O 368.5